## Geometry and vibrations (computed, gas phase, Å, at the energy minimum)

### O=CNC(=O)NCC(=O)O, C4H6N2O4

16
O=CNC(=O)NCC(=O)O C4H6N2O4
C 1.27 0.74 2.45
H 2.35 1.63 0.96
H -0.64 -0.04 1.18
N 1.49 1.16 1.17
H 2.10 1.03 3.12
O -1.52 -1.72 -2.53
H -1.16 -2.55 -2.86
N -0.50 0.35 0.26
O 0.14 -2.03 -1.04
H -1.25 0.68 -1.64
C -1.28 -0.08 -0.86
O 0.30 0.14 2.85
O 1.09 1.33 -1.05
C 0.69 0.95 0.03
H -2.31 -0.21 -0.56
C -0.78 -1.38 -1.46

Frequencies (harmonic, cm-1): 37, 52, 58, 130, 206, 242, 300, 319, 393, 484, 499, 596, 621, 645, 661, 683, 778, 859, 874, 893, 1037, 1062, 1131, 1166, 1208, 1276, 1307, 1331, 1432, 1435, 1456, 1493, 1598, 1768, 1797, 1838, 3030, 3088, 3141, 3535, 3634, 3778
Zero-point energy: 74.2 kcal/mol
Entropy at 298.15 K (vibrations below 60 cm^-1 counted as 60): 414.4 J/(mol K)
Rotational constants (GHz): 2.633, 0.769, 0.688

### O=CNC(=O)NCF, C3H5FN2O2

13
O=CNC(=O)NCF C3H5FN2O2
H 1.73 0.52 1.80
H -1.68 -1.84 0.07
O -0.71 0.08 -2.25
H -2.10 -1.38 -2.10
O -0.19 -0.98 1.73
F 0.81 2.27 1.48
N 0.59 0.42 0.11
C 1.45 1.15 0.97
N -1.11 -1.11 -0.33
C -0.21 -0.56 0.60
C -1.31 -0.78 -1.64
H 2.31 1.50 0.41
H 0.42 0.72 -0.85

Frequencies (harmonic, cm-1): 73, 91, 125, 215, 262, 319, 409, 528, 619, 634, 692, 781, 857, 887, 1030, 1038, 1120, 1170, 1204, 1270, 1327, 1434, 1442, 1494, 1512, 1596, 1770, 1810, 3033, 3105, 3177, 3531, 3630
Zero-point energy: 60.3 kcal/mol
Entropy at 298.15 K (vibrations below 60 cm^-1 counted as 60): 368.9 J/(mol K)
Rotational constants (GHz): 3.402, 1.376, 1.052

### C#CCNC(=S)NC, C5H8N2S

16
C#CCNC(=S)NC C5H8N2S
H 0.50 -0.36 -0.40
N -1.31 1.16 -1.11
C -0.60 0.64 -2.25
C 1.50 -1.35 1.60
H -2.09 1.78 -1.24
H 0.46 0.91 -2.23
H -0.68 -0.45 -2.31
C -1.04 0.86 0.18
C 2.41 -2.14 1.48
H -0.45 -0.86 2.22
H 3.20 -2.83 1.40
H 0.69 0.46 2.30
S -1.94 1.50 1.43
N -0.01 0.02 0.38
C 0.39 -0.40 1.71
H -1.03 1.05 -3.15

Frequencies (harmonic, cm-1): 43, 64, 102, 115, 174, 222, 254, 307, 334, 440, 447, 505, 553, 642, 648, 681, 810, 962, 1006, 1060, 1144, 1154, 1212, 1254, 1277, 1328, 1410, 1478, 1502, 1509, 1520, 1541, 1580, 2185, 3017, 3057, 3072, 3091, 3155, 3464, 3643, 3670
Zero-point energy: 79.5 kcal/mol
Entropy at 298.15 K (vibrations below 60 cm^-1 counted as 60): 413.2 J/(mol K)
Rotational constants (GHz): 2.404, 1.052, 0.739

### C#CCNC(=S)NC(=C)C, C7H10N2S

20
C#CCNC(=S)NC(=C)C C7H10N2S
H 1.81 2.38 -1.06
H 2.58 3.01 3.06
H -2.88 -1.82 -0.03
H -2.00 -3.15 0.74
H 1.15 -1.25 0.77
C -2.00 -2.46 -0.10
N -0.69 -0.77 -1.21
C 0.21 -1.77 0.82
S -0.10 1.22 -2.84
C -0.75 -1.64 -0.11
C 1.66 2.59 1.03
H 0.32 0.55 0.63
H -2.08 -3.03 -1.02
H 0.30 3.06 -0.51
H -1.22 -1.02 -2.03
N 0.49 0.98 -0.26
C -0.08 0.45 -1.36
H 0.05 -2.45 1.64
C 1.06 2.31 -0.27
C 2.15 2.81 2.11

Frequencies (harmonic, cm-1): 40, 63, 74, 89, 166, 187, 208, 225, 316, 337, 347, 461, 501, 506, 528, 558, 622, 640, 644, 683, 749, 849, 882, 900, 966, 1003, 1014, 1033, 1076, 1165, 1241, 1261, 1281, 1341, 1411, 1421, 1458, 1489, 1500, 1505, 1553, 1564, 1699, 2185, 3038, 3048, 3094, 3103, 3151, 3174, 3267, 3462, 3590, 3614
Zero-point energy: 100.5 kcal/mol
Entropy at 298.15 K (vibrations below 60 cm^-1 counted as 60): 447.5 J/(mol K)
Rotational constants (GHz): 1.337, 0.758, 0.501

### C#CCNC(=S)NC(C)C, C7H12N2S

22
C#CCNC(=S)NC(C)C C7H12N2S
H -0.89 3.64 -0.29
H 0.56 -1.48 2.01
C -0.00 -2.36 -0.57
H -0.89 -2.38 0.07
N -0.34 1.92 -1.27
C -1.73 2.02 0.73
H 0.46 -3.35 -0.54
C 0.34 0.74 -1.35
H -0.26 0.28 0.53
C 1.42 -1.53 1.33
H 1.84 -1.30 -0.76
H 1.87 -2.51 1.44
H -0.28 2.46 -2.12
C 0.98 -1.30 -0.10
H 2.15 -0.78 1.64
S 1.05 0.27 -2.79
C -0.63 2.61 -0.03
C -2.61 1.49 1.36
N 0.39 0.03 -0.20
H -0.31 -2.16 -1.60
H -3.40 1.04 1.91
H 0.26 2.65 0.60

Frequencies (harmonic, cm-1): 38, 62, 78, 105, 156, 205, 226, 233, 266, 319, 340, 364, 400, 460, 467, 538, 558, 636, 655, 658, 677, 761, 878, 919, 936, 962, 978, 1046, 1089, 1165, 1190, 1217, 1263, 1297, 1340, 1363, 1383, 1405, 1423, 1434, 1481, 1490, 1496, 1506, 1516, 1526, 1584, 2175, 3025, 3030, 3032, 3088, 3105, 3113, 3117, 3132, 3134, 3458, 3558, 3645
Zero-point energy: 115.4 kcal/mol
Entropy at 298.15 K (vibrations below 60 cm^-1 counted as 60): 451.6 J/(mol K)
Rotational constants (GHz): 1.224, 0.885, 0.596

### C#CCNC(=S)NCF, C5H7FN2S

16
C#CCNC(=S)NCF C5H7FN2S
H 1.89 -0.13 1.26
H 3.05 -1.43 0.85
F 2.59 -0.11 -0.61
C -1.60 1.99 -0.30
N -0.35 -0.03 -0.08
H -2.12 0.15 -1.20
C -1.51 3.19 -0.34
H 1.31 -2.73 0.14
H -2.32 0.20 0.54
N 1.14 -1.74 0.20
C -0.17 -1.36 0.03
S -1.39 -2.47 -0.00
H -1.45 4.25 -0.36
C 2.19 -0.86 0.51
H 0.43 0.54 -0.38
C -1.68 0.53 -0.27

Frequencies (harmonic, cm-1): 47, 70, 82, 122, 176, 226, 269, 317, 348, 444, 479, 510, 554, 618, 647, 657, 683, 813, 963, 979, 1002, 1072, 1163, 1185, 1247, 1268, 1314, 1350, 1406, 1447, 1504, 1520, 1543, 1567, 2186, 3048, 3084, 3099, 3162, 3462, 3592, 3662
Zero-point energy: 75.6 kcal/mol
Entropy at 298.15 K (vibrations below 60 cm^-1 counted as 60): 418.8 J/(mol K)
Rotational constants (GHz): 1.445, 0.995, 0.608